## Electron affinities of radicals, computed (gas phase, 298.15 K, ±0.02 eV)

radical	anion	electron affinity (eV)
[NH]Cc1cc(N)ncn1	[NH-]Cc1cc(N)ncn1	1.199
CC(=O)[CH]CCCF	CC(=O)[CH-]CCCF	1.896
[CH2]C(=O)CCCCF	[CH2-]C(=O)CCCCF	1.992
[S]C1CCC2CCCC12	[S-]C1CCC2CCCC12	2.119
[NH]c1cc(CN)ncn1	[NH-]c1cc(CN)ncn1	2.785
N#Cc1cc([S])no1	N#Cc1cc([S-])no1	3.353